Computed geometry (isolated molecules, Å, at the energy minimum)

29
C13H13FO2
H -1.7142 0.6593 -3.4695
H 0.4922 -0.4937 3.8153
H -0.5999 -1.9768 -0.0501
O 0.7425 1.1203 2.1175
C -0.4357 -2.1360 1.0054
C 0.0238 1.6601 -2.8145
H -1.7361 2.2618 -1.7590
F -0.4945 -4.8449 3.3771
H -0.1498 0.2417 -4.3635
C 0.0364 -2.5858 3.7150
C -0.3504 -3.6116 2.8727
O 0.4426 2.9038 0.3421
H -0.4812 3.5149 -1.8505
C -0.6613 2.4470 -1.7276
C -0.1433 2.0631 -0.3570
H 1.9204 1.2789 -3.7479
H 2.0188 1.6686 -2.0248
H -0.8777 -4.2465 0.9017
C -0.5883 -3.4130 1.5234
C 0.1103 0.2911 1.2976
C 1.4974 1.8938 -2.9570
C -0.3476 0.7061 0.0790
C -0.0515 -1.0729 1.8271
H 0.7719 1.9971 1.6453
H 1.6970 2.9424 -3.1838
C 0.1883 -1.3130 3.1822
H 0.2136 -2.7877 4.7606
C -0.6490 0.8054 -3.5875
H -0.8746 0.0265 -0.5693

Structure: C=C(C)CC(=O)/C=C(\O)c1ccc(F)cc1

20
C6H13N
H -0.3864 2.8973 0.3755
H 1.0823 -1.6473 1.9889
C 1.0423 -0.8599 1.2358
H 1.4748 0.9188 -0.7060
C 0.4911 1.3908 -0.6877
C -0.5622 0.3542 -0.3843
C -0.6655 -0.8937 -1.2865
N 0.5026 2.4135 0.3588
H -1.5398 0.8417 -0.3263
H 0.3115 1.7924 -1.6936
C -0.3967 -0.5879 0.8410
H 1.6330 -1.1955 0.3817
H -0.9710 -0.3022 1.7210
H 1.2073 3.1130 0.1679
H -2.0836 -1.8027 0.1153
H 1.5106 0.0347 1.6446
C -1.0070 -1.7182 -0.0248
H -1.3929 -0.8761 -2.0951
H -0.5574 -2.7056 0.0700
H 0.3072 -1.1673 -1.6959

Structure: C[C@@H]1CC[C@@H]1CN

20
C6H13N
H 0.5808 1.4971 -2.1337
H -0.6369 1.2387 1.9441
H -1.1085 -0.8288 -1.0847
N 1.6126 -1.4138 1.9362
H -2.5338 1.0489 -0.3001
H 0.1144 -2.0879 0.6714
H -1.1278 2.1301 -0.3405
H 1.1221 0.7552 0.2438
H 0.7498 -0.1847 -2.6409
C 0.9178 -1.3472 0.6527
H -1.4514 -0.2829 1.5276
H 1.6154 -1.6644 -0.1255
C 0.3297 0.0014 0.2979
H -0.7189 0.7087 -3.0280
C -1.4554 1.1045 -0.1671
C -0.5704 0.1148 -0.9554
H 0.9857 -1.1315 2.6793
H 2.3814 -0.7555 1.9487
C -0.8509 0.5410 1.1377
C 0.0440 0.5563 -2.2637

Structure: C[C@@H]1CC[C@H]1CN

23
C10H8Cl2O3
O -0.8630 -0.8793 -1.7882
Cl 1.1931 -0.0942 4.5290
H -2.9243 1.1616 -1.6961
H -3.9739 -0.0610 -0.9245
O -2.8243 -1.7541 -2.3509
C 1.4050 1.1689 2.1537
H 1.5494 2.1452 0.2550
Cl -2.2083 0.6278 0.4754
H 1.6441 -0.8464 -1.9112
H 1.4976 2.0768 2.7306
C -2.2455 -0.8608 -1.8177
C 1.3158 0.0243 0.0250
H 1.8560 0.9168 -1.8608
C 1.4384 1.1974 0.7651
O -0.6206 1.2894 -2.3826
H 1.0563 -2.1030 0.1295
C -0.1490 0.2843 -1.9377
C 1.1615 -1.1869 0.6948
C 1.2440 -0.0493 2.7999
C -2.9531 0.2605 -1.0925
C 1.2713 0.0827 -1.4828
C 1.1256 -1.2319 2.0825
H 1.0039 -2.1690 2.6048

Structure: O=C(CCl)OC(=O)Cc1ccc(Cl)cc1

16
C8H6ClN
H -1.9691 0.0633 0.3540
H 2.6295 -1.7378 0.1317
C 0.0391 0.4254 -0.3190
H -1.4464 -2.1363 1.3563
C 0.6209 -2.0525 0.8051
C 1.6293 -1.3339 0.1784
Cl 0.9827 -3.5907 1.5125
C -1.2780 2.6233 -0.4071
C -0.6744 -1.5569 0.8724
H 2.1107 0.4627 -0.8778
H -1.6540 3.3065 0.3385
C -0.2398 1.7498 -0.9161
C 1.3292 -0.0997 -0.3836
N -1.6736 2.0240 -1.4358
C -0.9586 -0.3187 0.3119
H 0.5525 2.1713 -1.5216

Structure: Clc1ccc([C@@H]2C=N2)cc1

36
C12H14F3N5O2
C 2.6702 1.3015 -0.3311
H -5.5457 -1.1528 -2.8927
N -2.7070 -1.4624 -1.3683
C 0.5052 1.0583 0.7923
N -3.7759 -1.7893 -2.0747
H 3.1198 1.2182 -1.3179
F 0.3364 -3.7990 -0.5948
C 1.9179 -0.9484 0.6869
C -0.8239 1.2188 0.0615
H 2.5598 0.1090 2.4206
O -1.2456 2.2829 -0.3242
H 0.4469 3.2374 1.0330
H 0.2960 0.9062 2.9631
H 1.5744 2.9014 -0.9358
C 1.1757 2.4339 0.9883
H 3.4582 1.1387 0.4096
H 1.0967 0.0011 -1.0715
F 2.4041 -3.6233 -0.0159
C -4.5661 0.4237 -1.7662
H 1.7165 -1.3948 2.8063
F 1.6473 -2.4371 -1.6332
H 1.7467 2.4194 1.9199
C -4.6958 -0.8554 -2.2975
C 1.5260 0.2877 -0.1129
O 0.9470 -2.0072 0.4385
N -3.5167 0.7651 -1.0359
H -5.3271 1.1780 -1.9173
C 1.7298 -0.5391 2.1355
C 0.4189 0.2493 2.1031
H -0.4248 -0.4393 2.0958
C 1.3283 -2.9477 -0.4366
N -1.4643 0.0075 -0.1643
N 2.1061 2.6288 -0.1170
H 2.9135 -1.3236 0.4571
H -0.9317 -0.8372 -0.0058
C -2.6169 -0.2099 -0.8978

Structure: O=C(Nc1nccnn1)[C@@]12CC[C@@H](OC(F)(F)F)[C@@H]1CNC2